Reaction energies (calculated, isolated molecules, 298.15 K, machine-learned potential, ±0.5 kcal/mol):

reaction: type | ΔH (kcal/mol) | Gibbs energy of reaction (kcal/mol)
- FC(F)(F)C(Cl)Cl + ClCl = FC(F)(F)C(Cl)(Cl)Cl + Cl: chlorination of a saturated carbon | -20.9 | -19.3
- FC(F)(F)C(Cl)Cl + C = CC(F)(F)F + ClCCl: exchange of groups with methane | -5.1 | -6.4
- FC(F)(F)C(Cl)Cl + C = CC(Cl)Cl + FC(F)F: exchange of groups with methane | -1.4 | -3.2
- FC(F)(F)C(Cl)Cl + O = OC(Cl)C(F)(F)F + Cl: exchange of chlorine for hydroxyl | -3.1 | -2.6